# Bond dissociation enthalpy by substituent (calculated, gas phase, 298.15 K, machine-learned potential, ±0.5 kcal/mol)

{"substituent": "dimethylamino", "molecule": "CN(C)CCCCN(C)C", "product": "CN(C)C[CH]CCN(C)C + [H]", "bond_dissociation_enthalpy_kcal_per_mol": 98.3}
{"substituent": "phenyl", "molecule": "CN(C)CCCCc1ccccc1", "product": "CN(C)C[CH]CCc1ccccc1 + [H]", "bond_dissociation_enthalpy_kcal_per_mol": 98.0}
{"substituent": "acetoxy", "molecule": "CC(=O)OCCCCN(C)C", "product": "CC(=O)OCC[CH]CN(C)C + [H]", "bond_dissociation_enthalpy_kcal_per_mol": 98.8}
{"substituent": "ethynyl", "molecule": "C#CCCCCN(C)C", "product": "C#CCC[CH]CN(C)C + [H]", "bond_dissociation_enthalpy_kcal_per_mol": 98.6}
{"substituent": "mercapto", "molecule": "CN(C)CCCCS", "product": "CN(C)C[CH]CCS + [H]", "bond_dissociation_enthalpy_kcal_per_mol": 98.2}
{"substituent": "vinyl", "molecule": "C=CCCCCN(C)C", "product": "C=CCC[CH]CN(C)C + [H]", "bond_dissociation_enthalpy_kcal_per_mol": 98.5}
{"substituent": "carbamoyl", "molecule": "CN(C)CCCCC(N)=O", "product": "CN(C)C[CH]CCC(N)=O + [H]", "bond_dissociation_enthalpy_kcal_per_mol": 97.7}
{"substituent": "methylsulfonyl", "molecule": "CN(C)CCCCS(C)(=O)=O", "product": "CN(C)C[CH]CCS(C)(=O)=O + [H]", "bond_dissociation_enthalpy_kcal_per_mol": 98.8}
{"substituent": "formyl", "molecule": "CN(C)CCCCC=O", "product": "CN(C)C[CH]CCC=O + [H]", "bond_dissociation_enthalpy_kcal_per_mol": 98.5}
{"substituent": "methylthio", "molecule": "CSCCCCN(C)C", "product": "CSCC[CH]CN(C)C + [H]", "bond_dissociation_enthalpy_kcal_per_mol": 97.9}
{"substituent": "acetyl", "molecule": "CC(=O)CCCCN(C)C", "product": "CC(=O)CC[CH]CN(C)C + [H]", "bond_dissociation_enthalpy_kcal_per_mol": 98.0}
{"substituent": "amino", "molecule": "CN(C)CCCCN", "product": "CN(C)C[CH]CCN + [H]", "bond_dissociation_enthalpy_kcal_per_mol": 98.2}
{"substituent": "hydroxy", "molecule": "CN(C)CCCCO", "product": "CN(C)C[CH]CCO + [H]", "bond_dissociation_enthalpy_kcal_per_mol": 97.6}
{"substituent": "cyclopropyl", "molecule": "CN(C)CCCCC1CC1", "product": "CN(C)C[CH]CCC1CC1 + [H]", "bond_dissociation_enthalpy_kcal_per_mol": 98.3}
{"substituent": "tert-butyl", "molecule": "CN(C)CCCCC(C)(C)C", "product": "CN(C)C[CH]CCC(C)(C)C + [H]", "bond_dissociation_enthalpy_kcal_per_mol": 98.5}
{"substituent": "nitro", "molecule": "CN(C)CCCC[N+](=O)[O-]", "product": "CN(C)C[CH]CC[N+](=O)[O-] + [H]", "bond_dissociation_enthalpy_kcal_per_mol": 98.7}
{"substituent": "carboxy", "molecule": "CN(C)CCCCC(=O)O", "product": "CN(C)C[CH]CCC(=O)O + [H]", "bond_dissociation_enthalpy_kcal_per_mol": 98.8}
{"substituent": "methoxy", "molecule": "COCCCCN(C)C", "product": "COCC[CH]CN(C)C + [H]", "bond_dissociation_enthalpy_kcal_per_mol": 98.9}
{"substituent": "methyl", "molecule": "CCCCCN(C)C", "product": "CCC[CH]CN(C)C + [H]", "bond_dissociation_enthalpy_kcal_per_mol": 98.5}
{"substituent": "cyano", "molecule": "CN(C)CCCCC#N", "product": "CN(C)C[CH]CCC#N + [H]", "bond_dissociation_enthalpy_kcal_per_mol": 99.1}
{"substituent": "isopropyl", "molecule": "CC(C)CCCCN(C)C", "product": "CC(C)CC[CH]CN(C)C + [H]", "bond_dissociation_enthalpy_kcal_per_mol": 98.1}
{"substituent": "hydroxymethyl", "molecule": "CN(C)CCCCCO", "product": "CN(C)C[CH]CCCO + [H]", "bond_dissociation_enthalpy_kcal_per_mol": 97.7}
{"substituent": "methoxycarbonyl", "molecule": "COC(=O)CCCCN(C)C", "product": "COC(=O)CC[CH]CN(C)C + [H]", "bond_dissociation_enthalpy_kcal_per_mol": 98.1}
{"substituent": "bromo", "molecule": "CN(C)CCCCBr", "product": "CN(C)C[CH]CCBr + [H]", "bond_dissociation_enthalpy_kcal_per_mol": 98.9}
{"substituent": "H", "molecule": "CCCCN(C)C", "product": "CC[CH]CN(C)C + [H]", "bond_dissociation_enthalpy_kcal_per_mol": 98.5}
{"substituent": "fluoro", "molecule": "CN(C)CCCCF", "product": "CN(C)C[CH]CCF + [H]", "bond_dissociation_enthalpy_kcal_per_mol": 98.9}
{"substituent": "ethyl", "molecule": "CCCCCCN(C)C", "product": "CCCC[CH]CN(C)C + [H]", "bond_dissociation_enthalpy_kcal_per_mol": 98.5}
{"substituent": "acetamido", "molecule": "CC(=O)NCCCCN(C)C", "product": "CC(=O)NCC[CH]CN(C)C + [H]", "bond_dissociation_enthalpy_kcal_per_mol": 97.8}
{"substituent": "benzyl", "molecule": "CN(C)CCCCCc1ccccc1", "product": "CN(C)C[CH]CCCc1ccccc1 + [H]", "bond_dissociation_enthalpy_kcal_per_mol": 98.4}
{"substituent": "trifluoromethyl", "molecule": "CN(C)CCCCC(F)(F)F", "product": "CN(C)C[CH]CCC(F)(F)F + [H]", "bond_dissociation_enthalpy_kcal_per_mol": 98.9}
{"substituent": "chloro", "molecule": "CN(C)CCCCCl", "product": "CN(C)C[CH]CCCl + [H]", "bond_dissociation_enthalpy_kcal_per_mol": 98.9}
{"substituent": "aminomethyl", "molecule": "CN(C)CCCCCN", "product": "CN(C)C[CH]CCCN + [H]", "bond_dissociation_enthalpy_kcal_per_mol": 98.3}